# Tautomeric equilibria (calculated, gas phase, 298.15 K, ±0.015 eV)

tautomer A,tautomer B,ΔH (A to B) (eV),ΔG (A to B) (eV)
NC(=O)CC=CC1CC1,NC(O)=CC=CC1CC1,0.848,0.842
NC(=O)CC=CC1CC1,N=C(O)CC=CC1CC1,0.504,0.513
NC(=O)CC=CC=O,N=C(O)C=CC=CO,0.657,0.710
NC(=O)CC=CC=O,NC(O)=CC=CC=O,0.632,0.663
NC(=O)CC=CC=O,N=C(O)C=CCC=O,0.572,0.605
NC(=O)CC=CC=O,NC(=O)C=CC=CO,0.176,0.237
NC(=O)CC=CCO,N=C(O)CC=CCO,0.542,0.500
NC(=O)CC=CCO,NC(O)=CC=CCO,0.826,0.769
NC(=O)CC=CCl,N=C(O)CC=CCl,0.524,0.520
NC(=O)CC=CCl,NC(O)=CC=CCl,0.748,0.742
NC(=O)CC=CO,NC(O)=CCC=O,0.685,0.694
NC(=O)CC=CO,N=C(O)CC=CO,0.626,0.636
NC(=O)CC=CO,NC(=O)CCC=O,-0.251,-0.256
NC(=O)CC=CO,N=C(O)CCC=O,0.310,0.282
NC=CCC(F)(F)F,N=CCCC(F)(F)F,-0.076,-0.081
NC=CCC1CC1,N=CCCC1CC1,-0.080,-0.091
NC=CCS,N=CCCS,0.018,0.010
NC=CC[N+](=O)[O-],NC=CC=[N+]([O-])O,0.343,0.334
NC=CC[N+](=O)[O-],N=CCC[N+](=O)[O-],0.017,0.006
NC=CC[N+](=O)[O-],N=CCC=[N+]([O-])O,0.632,0.595
NCC=CC(N)=O,N=C(O)C=CCN,0.472,0.499
NCC=CCC(N)=O,N=C(O)CC=CCN,0.540,0.502
NCC=CCC(N)=O,NCC=CC=C(N)O,0.865,0.815
Nc1ccc(C=CCBr)cc1,N=C1C=CC(=CCCBr)C=C1,0.815,0.820